Electron affinities of radicals (calculated, gas phase, 298.15 K, ±2 kJ/mol)

radical	anion	electron affinity (kJ/mol)
[C]#Cc1ccccc1C=NO	[C-]#Cc1ccccc1C=NO	329
C#Cc1ccccc1C=N[O]	C#Cc1ccccc1C=N[O-]	195